**Calculated conformers (gas phase, atoms numbered as in the SMILES, hydrogens last, ±0.4 kJ/mol)**

F/C=C\c1cccc([C@@H]2CO2)c1:

conformer	shape	ΔE (kJ/mol)
1	C2-C3-C4-C5 -180°; C7-C8-C9-C10 49°	0.0
2	C2-C3-C4-C5 5°; C7-C8-C9-C10 -130°	0.2
3	C2-C3-C4-C5 -6°; C7-C8-C9-C10 48°	0.8
4	C2-C3-C4-C5 177°; C7-C8-C9-C10 -134°	1.2

CCCOCC(F)(F)F:

conformer	shape	ΔE (kJ/mol)
1	C1-C2-C3-O4 -63°; C2-C3-O4-C5 179°; C3-O4-C5-C6 180°; O4-C5-C6-F7 -61°	0.0
2	C1-C2-C3-O4 63°; C2-C3-O4-C5 -165°; C3-O4-C5-C6 -84°; O4-C5-C6-F7 65°	0.8
3	C1-C2-C3-O4 65°; C2-C3-O4-C5 167°; C3-O4-C5-C6 84°; O4-C5-C6-F7 175°	0.8
4	C1-C2-C3-O4 -180°; C2-C3-O4-C5 -180°; C3-O4-C5-C6 180°; O4-C5-C6-F7 60°	0.9
5	C1-C2-C3-O4 -178°; C2-C3-O4-C5 -165°; C3-O4-C5-C6 -82°; O4-C5-C6-F7 65°	1.5

18
CCCOCC(F)(F)F conformer 1, 0.0 kJ/mol
C 2.04 -0.68 1.25
C 1.20 0.56 1.50
C -0.22 0.40 1.01
O -0.19 0.22 -0.39
C -1.47 0.05 -0.92
C -1.35 -0.13 -2.41
F -0.79 0.93 -3.00
F -0.62 -1.19 -2.73
F -2.57 -0.29 -2.94
H 3.05 -0.55 1.65
H 1.60 -1.55 1.74
H 2.12 -0.89 0.19
H 1.64 1.42 1.01
H 1.16 0.78 2.57
H -0.82 1.29 1.25
H -0.70 -0.46 1.48
H -1.97 -0.84 -0.52
H -2.11 0.92 -0.74

18
CCCOCC(F)(F)F conformer 2, 0.8 kJ/mol
C -0.08 -1.65 -2.03
C 0.36 -0.20 -1.88
C -0.17 0.45 -0.62
O 0.36 -0.25 0.50
C -0.27 0.01 1.71
C 0.25 1.26 2.40
F -0.01 2.37 1.70
F 1.57 1.21 2.59
F -0.33 1.39 3.60
H 0.29 -2.25 -1.20
H -1.17 -1.72 -2.04
H 0.29 -2.08 -2.95
H 1.45 -0.14 -1.87
H 0.02 0.39 -2.73
H -1.27 0.39 -0.59
H 0.11 1.50 -0.58
H -1.35 0.12 1.60
H -0.06 -0.82 2.38

18
CCCOCC(F)(F)F conformer 3, 0.8 kJ/mol
C 0.09 -1.55 -1.96
C -1.01 -1.42 -0.91
C -0.57 -0.62 0.29
O -0.31 0.72 -0.14
C -0.16 1.65 0.89
C 1.24 1.70 1.46
F 1.32 2.68 2.36
F 2.16 1.92 0.53
F 1.57 0.56 2.09
H 0.39 -0.57 -2.33
H 0.97 -2.04 -1.54
H -0.25 -2.14 -2.81
H -1.89 -0.94 -1.34
H -1.31 -2.40 -0.56
H 0.33 -1.05 0.73
H -1.35 -0.60 1.06
H -0.36 2.64 0.47
H -0.85 1.46 1.72

18
CCCOCC(F)(F)F conformer 4, 0.9 kJ/mol
C -0.62 -2.04 2.13
C 0.32 -1.10 1.38
C -0.41 -0.37 0.28
O 0.50 0.49 -0.39
C -0.12 1.19 -1.42
C 0.90 2.09 -2.07
F 1.92 1.40 -2.58
F 1.40 2.98 -1.21
F 0.32 2.77 -3.07
H -1.45 -1.50 2.57
H -1.03 -2.79 1.45
H -0.10 -2.56 2.93
H 0.74 -0.36 2.07
H 1.15 -1.65 0.95
H -1.24 0.21 0.68
H -0.83 -1.09 -0.44
H -0.51 0.52 -2.19
H -0.94 1.82 -1.06